# Computed tautomers (isolated molecules, 298.15 K, ±0.2 to 0.6 kcal/mol)

| tautomer A | tautomer B | ΔH (A to B) (kcal/mol) | ΔG (A to B) (kcal/mol) |
| --- | --- | --- | --- |
| C=C(O)ON1CCC(CN)C1 | CC(=O)ON1CCC(CN)C1 | -22.0 | -22.7 |
| C=C(O)C=O | CC(=O)C=O | -2.7 | -4.0 |
| C=C(C)C(C=CCF)=CO | C=C(C)C(C=O)C=CCF | 0.4 | -0.4 |
| CC(=O)OCN=C(O)CC1CC1 | CC(=O)OCNC(=O)CC1CC1 | -13.0 | -13.7 |
| C=C(O)OCNC(O)=CC1CC1 | CC(=O)OCNC(=O)CC1CC1 | -50.0 | -50.5 |
| C=C(O)OCNC(=O)CC1CC1 | CC(=O)OCNC(=O)CC1CC1 | -25.0 | -26.4 |
| C=C(O)OCN=C(O)CC1CC1 | CC(=O)OCNC(=O)CC1CC1 | -40.2 | -41.1 |
| CCCOC(=O)C1=CC=CC(=O)C1 | CCCOC(=O)c1cccc(O)c1 | -18.2 | -17.4 |
| CSc1ccnc(=S)[nH]1 | CSc1ccnc(S)n1 | -11.1 | -11.2 |
| CSc1cc[nH]c(=S)n1 | CSc1ccnc(S)n1 | -4.3 | -4.5 |